A relaxed molecule, computed positions (Å). Atoms in the order of the SMILES, hydrogens last

**C=C[C@@H](CC(=O)O)N/C=C/S**

{"atoms": ["C", "C", "C", "C", "C", "O", "O", "N", "C", "C", "S", "H", "H", "H", "H", "H", "H", "H", "H", "H", "H", "H"],
 "positions": [[1.494, -0.144, -1.983], [0.967, 0.418, -0.896], [-0.372, 0.089, -0.284], [-0.995, -1.192, -0.826], [-0.177, -2.424, -0.541], [0.451, -2.632, 0.467], [-0.248, -3.32, -1.541], [-0.301, 0.027, 1.165], [-0.143, 1.167, 1.913], [-0.247, 2.44, 1.49], [0.003, 3.766, 2.622], [0.986, -0.913, -2.549], [2.469, 0.156, -2.338], [1.524, 1.185, -0.371], [-1.07, 0.897, -0.524], [-1.168, -1.117, -1.897], [-1.963, -1.34, -0.343], [0.268, -4.087, -1.258], [0.145, -0.806, 1.516], [0.054, 0.98, 2.96], [-0.403, 2.696, 0.452], [-1.272, 4.153, 2.768]]}

Bonds of each atom but hydrogen, with their lengths:
C1: C2 1.332, H12 1.082, H13 1.080
C2: C1 1.332, C3 1.509, H14 1.084
C3: C2 1.509, C4 1.524, N8 1.452, H15 1.094
C4: C3 1.524, C5 1.506, H16 1.087, H17 1.092
C5: C4 1.506, O6 1.206, O7 1.345
O6: C5 1.206
O7: C5 1.345, H18 0.967
N8: C3 1.452, C9 1.373, H19 1.008
C9: N8 1.373, C10 1.345, H20 1.082
C10: C9 1.345, S11 1.761, H21 1.080
S11: C10 1.761, H22 1.340

Angles: C1–C2–C3 126°, C2–C3–C4 114°, C2–C3–N8 112°, C4–C3–N8 110°, C3–C4–C5 113°, C4–C5–O6 126°, C4–C5–O7 112°, O6–C5–O7 122°, C3–N8–C9 121°, N8–C9–C10 127°, C9–C10–S11 120°

C3 [C@@H]: H15, C4, N8 clockwise seen from C2
C9=C10 E: N8 and S11 on opposite sides